Distorted molecules: calculated positions (Å) and forces (kcal/mol/Å, ±0.2); atoms in the order of the SMILES, hydrogens last

# CC(=O)C/C=C/Cc1ccc(C)cc1

Energy above the relaxed shape: 16.8 kcal/mol

atom  x (Å)   y (Å)   z (Å)   Fx (kcal/mol/Å)  Fy (kcal/mol/Å)  Fz (kcal/mol/Å)
C1    -2.168  2.220   -1.684  -31.3            14.6             23.0
C2    -1.606  3.454   -0.979  -15.4            -8.7             -36.1
O3    -1.278  4.419   -1.648  1.9              -4.4             18.1
C4    -1.492  3.380   0.515   13.2             -11.2            2.1
C5    -0.227  2.573   0.865   1.2              141.2            -61.0
C6    -0.242  1.454   1.444   33.9             -94.9            51.0
C7    1.039   0.693   1.752   -33.1            -34.9            -25.5
C8    1.044   -0.638  0.951   -4.2             4.1              18.0
C9    1.015   -1.876  1.624   -3.1             29.7             30.7
C10   0.986   -3.055  0.941   6.3              -3.6             -59.3
C11   1.030   -3.039  -0.510  -6.1             -24.4            71.0
C12   1.016   -4.350  -1.232  -31.0            -6.8             -30.9
C13   1.042   -1.811  -1.120  -8.1             -29.8            -73.1
C14   1.017   -0.640  -0.448  9.1              41.3             40.6
H15   -2.040  2.291   -2.740  3.5              3.2              -15.4
H16   -1.683  1.350   -1.301  6.6              -18.0            5.8
H17   -3.276  2.116   -1.465  28.2             3.9              -2.9
H18   -2.351  2.856   0.949   0.7              5.6              -3.5
H19   -1.444  4.415   0.840   2.8              -0.5             9.8
H20   0.714   3.134   0.572   -23.1            -24.2            9.6
H21   -1.153  0.968   1.736   -8.9             -3.1             1.3
H22   1.894   1.235   1.453   19.7             20.9             -5.9
H23   1.110   0.486   2.803   0.9              -4.7             12.0
H24   0.980   -1.886  2.740   2.0              1.3              -23.4
H25   0.955   -3.990  1.459   -0.6             -9.5             4.0
H26   0.161   -4.350  -2.006  33.4             -0.6             20.9
H27   1.970   -4.522  -1.732  -3.2             0.1              -5.2
H28   0.828   -5.236  -0.603  2.3              14.5             1.7
H29   0.986   -1.810  -2.242  5.0              2.9              25.7
H30   1.041   0.321   -0.953  -2.7             -3.9             -3.1

# CC(=O)[C@@H]1C[C@@H]1CCO

Energy above the relaxed shape: 7.6 kcal/mol

atom  x (Å)   y (Å)   z (Å)   Fx (kcal/mol/Å)  Fy (kcal/mol/Å)  Fz (kcal/mol/Å)
C1    -0.157  -0.270  -2.613  -19.7            -40.4            44.9
C2    -0.802  0.000   -1.264  13.8             1.6              13.4
O3    -1.329  1.063   -1.001  -4.9             2.0              -4.3
C4    -0.673  -1.069  -0.208  7.2              4.1              -19.1
C5    -1.602  -1.064  0.965   14.8             2.4              2.0
C6    -0.134  -0.729  1.179   -34.4            17.0             -12.9
C7    0.280   0.676   1.548   -14.8            -22.7            -10.4
C8    1.640   1.007   1.046   12.2             81.6             28.8
O9    1.735   1.145   -0.324  15.9             -20.0            -31.4
H10   -0.631  -1.186  -2.973  4.2              2.1              -8.4
H11   -0.289  0.532   -3.248  -8.3             35.2             -30.5
H12   0.880   -0.463  -2.441  16.7             -4.3             1.2
H13   -0.323  -2.020  -0.583  -3.3             -2.5             -0.9
H14   -2.307  -0.241  0.987   2.0              -2.5             1.5
H15   -1.938  -2.031  1.289   -5.2             -1.3             3.5
H16   0.439   -1.515  1.597   13.2             -13.0            8.0
H17   0.274   0.745   2.616   -0.6             3.5              17.0
H18   -0.463  1.367   1.153   2.7              3.3              1.2
H19   1.968   2.015   1.525   -12.6            -31.1            -10.7
H20   2.404   0.344   1.355   12.8             -25.3            4.8
H21   1.137   1.798   -0.660  -11.5            10.2             2.3

# CC(=O)[C@@H](N[N+](=O)[O-])C(=O)O

Energy above the relaxed shape: 86.7 kcal/mol

atom  x (Å)   y (Å)   z (Å)   Fx (kcal/mol/Å)  Fy (kcal/mol/Å)  Fz (kcal/mol/Å)
C1    -0.695  -1.220  -1.545  90.7             114.0            -29.2
C2    0.094   -1.212  -0.269  -70.6            204.2            -176.6
O3    0.050   -2.144  0.333   31.8             -196.7           166.8
C4    0.705   0.152   0.039   121.7            -142.5           122.8
N5    0.277   1.273   -0.422  -188.3           -13.2            -48.5
N6    -1.020  1.643   0.155   -71.1            -8.4             -91.4
O7    -1.420  2.810   -0.218  29.2             -79.2            52.3
O8    -1.759  0.616   0.440   52.0             82.6             6.9
C9    0.816   0.307   1.637   20.0             -192.2           -50.0
O10   0.875   1.327   2.081   0.5              192.5            76.5
O11   1.025   -0.798  2.439   3.4              67.4             7.2
H12   -1.579  -0.670  -1.578  -33.6            13.5             5.3
H13   -0.688  -2.131  -1.876  -24.8            -125.4           -33.9
H14   0.000   -0.764  -2.342  -23.0            0.6              21.5
H15   1.807   0.017   -0.215  -25.6            6.6              1.1
H16   0.724   2.050   -0.393  100.6            138.0            4.0
H17   0.872   -1.540  1.923   -13.1            -61.7            -34.7

# C=C(/C=C/C(C)=O)C(C)(C)C

Energy above the relaxed shape: 203.6 kcal/mol

atom  x (Å)   y (Å)   z (Å)   Fx (kcal/mol/Å)  Fy (kcal/mol/Å)  Fz (kcal/mol/Å)
C1    1.981   -0.758  0.547   110.2            -61.4            -4.2
C2    0.821   -0.506  0.042   -24.8            119.9            98.3
C3    0.082   0.544   0.936   252.9            84.9             -64.4
C4    0.792   1.789   1.251   -361.3           -159.6           97.5
C5    -0.095  2.758   2.131   120.4            -103.4           -121.2
C6    -1.437  2.592   2.256   -142.3           125.2            -66.1
O7    0.550   3.647   2.461   65.4             148.7            77.3
C8    0.257   -0.985  -1.140  -92.9            -197.2           39.6
C9    -0.279  -0.089  -2.137  -154.9           -32.5            41.9
C10   0.914   -2.309  -1.685  -55.0            222.6            -270.2
C11   -0.985  -1.933  -0.434  -152.0           96.5             -115.0
H12   2.700   -0.404  1.304   -39.4            9.8              6.4
H13   2.506   -1.561  0.045   9.4              -1.8             -10.6
H14   -0.847  0.480   1.016   -180.0           -15.5            30.4
H15   1.601   1.951   0.895   233.6            56.1             -84.6
H16   -1.928  3.639   2.634   24.7             -68.0            -8.3
H17   -1.956  2.386   1.250   23.6             13.6             24.8
H18   -1.649  1.757   2.714   -35.2            -92.3            76.5
H19   -0.989  0.650   -1.608  31.7             -15.6            -26.1
H20   0.545   0.266   -2.501  96.7             72.0             -70.3
H21   -0.918  -0.688  -2.868  24.6             22.0             16.9
H22   1.758   -1.888  -2.228  27.6             -17.2            7.5
H23   0.290   -2.584  -2.756  27.8             0.3              81.7
H24   1.091   -2.931  -1.048  42.7             -166.9           154.2
H25   -1.942  -1.241  -0.107  55.5             -23.4            -3.4
H26   -1.721  -2.437  -1.351  56.8             26.1             42.6
H27   -1.017  -2.698  0.238   34.2             -42.9            48.9

# CC(=O)CCC(=O)O[C@@H](C)CCCl

Energy above the relaxed shape: 38.6 kcal/mol

atom  x (Å)   y (Å)   z (Å)   Fx (kcal/mol/Å)  Fy (kcal/mol/Å)  Fz (kcal/mol/Å)
C1    -0.565  2.955   2.743   88.6             2.5              -63.2
C2    -0.581  1.538   2.116   -68.0            56.5             -24.2
O3    -1.449  1.321   1.241   50.9             -4.1             39.2
C4    0.347   0.544   2.670   0.0              -39.0            -2.1
C5    0.254   -0.771  1.858   8.6              40.6             3.4
C6    0.757   -0.467  0.455   -92.4            -94.9            75.9
O7    1.366   0.405   0.080   114.4            166.9            -41.1
O8    0.347   -1.402  -0.304  -44.2            -91.9            -87.3
C9    0.631   -1.336  -1.797  8.0              30.7             34.7
C10   0.995   -2.677  -2.272  -11.9            -70.5            16.6
C11   -0.545  -0.746  -2.544  -23.1            -15.7            43.8
C12   -0.874  0.625   -2.116  -65.2            2.2              32.8
Cl13  -2.274  1.294   -3.064  10.5             -4.0             -2.2
H14   -0.495  3.012   3.769   -6.2             -9.1             54.8
H15   0.498   3.466   2.463   -51.4            -27.8            5.6
H16   -1.301  3.610   2.361   -20.9            6.5              -10.4
H17   1.380   0.871   2.657   2.1              9.9              -2.7
H18   0.093   0.431   3.733   -0.9             -4.3             -5.4
H19   -0.765  -1.162  1.781   11.8             -2.8             5.6
H20   1.005   -1.449  2.205   -1.3             -20.4            15.2
H21   1.485   -0.670  -1.784  3.1              4.5              -14.1
H22   1.140   -2.749  -3.361  15.4             10.6             11.4
H23   0.118   -3.381  -2.164  14.8             16.6             6.0
H24   1.809   -3.148  -1.628  -17.4            16.8             -29.1
H25   -1.447  -1.360  -2.363  11.4             -0.2             -6.6
H26   -0.358  -0.683  -3.567  12.4             -10.2            -41.8
H27   -0.100  1.292   -2.177  44.6             38.0             -12.2
H28   -1.264  0.703   -1.097  6.5              -7.6             -2.8

# O=C[C@@H](Cl)CCCl

Energy above the relaxed shape: 19.6 kcal/mol

atom  x (Å)   y (Å)   z (Å)   Fx (kcal/mol/Å)  Fy (kcal/mol/Å)  Fz (kcal/mol/Å)
O1    0.961   -2.405  0.196   11.1             -5.9             -8.8
C2    1.293   -1.542  -0.587  -80.6            14.8             89.2
C3    0.675   -0.161  -0.444  -15.5            -39.8            -59.7
Cl4   0.132   0.220   -2.181  10.4             2.5              20.9
C5    -0.450  -0.124  0.469   -83.8            48.4             -26.4
C6    -1.180  1.312   0.570   56.3             -54.0            27.1
Cl7   0.017   2.397   1.225   20.6             28.6             18.8
H8    1.934   -1.681  -1.340  64.4             -15.8            -71.9
H9    1.412   0.492   -0.148  39.8             44.3             4.7
H10   -0.153  -0.514  1.387   9.4              -5.4             42.2
H11   -1.293  -0.713  0.131   4.2              -17.8            -6.8
H12   -1.953  1.222   1.318   -12.5            4.5              -10.1
H13   -1.363  1.750   -0.376  -23.8            -4.5             -19.3

# N#C[C@@H](c1ccccc1)C1CCC1

Energy above the relaxed shape: 127.6 kcal/mol

atom  x (Å)   y (Å)   z (Å)   Fx (kcal/mol/Å)  Fy (kcal/mol/Å)  Fz (kcal/mol/Å)
N1    2.944   -1.385  0.421   -175.1           104.0            -126.3
C2    1.988   -0.792  -0.245  225.3            -127.6           165.0
C3    0.988   0.082   -0.712  -30.5            -25.8            85.4
C4    -0.246  -0.674  -0.811  -44.6            -91.0            38.3
C5    -1.093  -0.420  -1.809  -77.8            -1.8             -75.0
C6    -2.291  -1.184  -2.013  16.0             -62.7            74.8
C7    -2.624  -2.330  -1.146  15.5             92.1             -78.8
C8    -1.619  -2.626  -0.259  -122.5           -88.4            54.4
C9    -0.626  -1.864  0.042   147.3            112.0            -16.7
C10   0.717   1.235   0.171   -66.3            9.9              20.7
C11   0.183   1.049   1.720   419.9            -20.5            -59.7
C12   1.089   2.379   1.929   -88.3            41.8             46.6
C13   1.665   2.211   0.592   171.3            40.1             15.2
H14   1.299   0.256   -1.625  27.3             44.9             -110.5
H15   -1.004  0.313   -2.643  16.1             -4.0             25.3
H16   -2.913  -1.035  -2.827  -24.5            18.4             -32.3
H17   -3.613  -2.774  -1.238  13.4             -8.0             2.0
H18   -1.950  -3.377  0.498   21.6             1.6              -16.1
H19   0.146   -2.158  0.764   -14.0            2.8              -0.3
H20   -0.068  1.820   -0.242  -24.9            2.4              -23.0
H21   -0.696  1.019   1.784   -291.0           -17.7            40.9
H22   0.961   0.163   2.039   -63.9            37.6             -0.5
H23   1.675   2.586   2.878   -13.7            -15.0            -30.5
H24   0.324   3.247   1.824   26.2             -25.1            12.3
H25   1.971   3.169   0.095   -25.0            -19.4            -7.2
H26   2.747   1.792   0.719   -37.6            -0.5             -3.9

# C#CCC(=O)CN(C)C

Energy above the relaxed shape: 92.7 kcal/mol

atom  x (Å)   y (Å)   z (Å)   Fx (kcal/mol/Å)  Fy (kcal/mol/Å)  Fz (kcal/mol/Å)
C1    2.089   -2.112  1.419   -12.5            8.6              -16.6
C2    1.698   -1.702  0.345   5.8              -4.9             -7.9
C3    1.301   -1.204  -1.023  49.2             10.4             66.8
C4    1.290   0.403   -0.952  124.0            -169.7           -234.1
O5    1.870   0.835   -1.968  -29.7            31.1             57.4
C6    0.600   0.875   0.046   -213.7           95.6             5.2
N7    -0.925  0.466   0.096   148.1            -95.8            116.4
C8    -1.433  0.852   1.437   -16.9            -92.8            -105.3
C9    -1.690  0.580   -0.987  3.4              98.9             -92.0
H10   2.290   -2.481  2.389   4.3              -1.5             3.9
H11   2.026   -1.625  -1.731  -8.5             15.2             -0.9
H12   0.349   -1.607  -1.150  -40.5            -8.2             -15.7
H13   0.967   0.697   0.913   53.3             -26.8            129.1
H14   0.337   1.848   -0.122  19.4             81.9             0.4
H15   -0.883  0.518   2.228   38.5             -17.1            40.3
H16   -2.343  0.326   1.361   -34.1            -12.9            22.8
H17   -1.658  1.800   1.395   -20.7            126.6            12.8
H18   -1.265  0.364   -2.006  2.2              -19.2            28.5
H19   -2.614  0.117   -0.860  -38.4            -12.7            0.3
H20   -1.745  1.708   -1.131  -33.1            -6.6             -11.4